Calculated conformers (gas phase, atoms numbered as in the SMILES, hydrogens last, ±0.4 kJ/mol)

C=CCC1=C[C@@H](F)C1

conformer: shape, ΔE (kJ/mol)
- 1: C1-C2-C3-C4 114°; C2-C3-C4-C5 114°, 0.00
- 2: C1-C2-C3-C4 15°; C2-C3-C4-C5 -113°, 1.10
- 3: C1-C2-C3-C4 -121°; C2-C3-C4-C5 122°, 1.79

C=CCC1=C[C@@H](c2ccc([N+](=O)[O-])cc2)C1

- 1: C1-C2-C3-C4 -114°; C2-C3-C4-C5 -116°; C5-C6-C7-C8 40°; C9-C10-N11-O12 -1°, 0.00
- 2: C1-C2-C3-C4 -116°; C2-C3-C4-C5 -121°; C5-C6-C7-C8 -141°; C9-C10-N11-O12 -180°, 0.03
- 3: C1-C2-C3-C4 115°; C2-C3-C4-C5 118°; C5-C6-C7-C8 40°; C9-C10-N11-O12 2°, 0.28
- 4: C1-C2-C3-C4 119°; C2-C3-C4-C5 -119°; C5-C6-C7-C8 43°; C9-C10-N11-O12 -178°, 1.15